Computed enthalpies of isomers (isolated molecules, 298.15 K)

C11H21N (±0.2 kcal/mol)

| isomer | enthalpy above the lowest of these (kcal/mol) |
| --- | --- |
| CN(C)/C=C(\C1CC1)C(C)(C)C | 0.0 |
| CN(C)/C=C(/C1CC1)C(C)(C)C | 1.0 |

C4H3ClFN (±0.3 kcal/mol)

| isomer | enthalpy above the lowest of these (kcal/mol) |
| --- | --- |
| Fc1ccc(Cl)[nH]1 | 0.0 |
| Fc1[nH]ccc1Cl | 1.1 |

C7H8BNO3 (±0.5 kcal/mol)

| isomer | enthalpy above the lowest of these (kcal/mol) |
| --- | --- |
| CC(=O)c1cccnc1B(O)O | 0.0 |
| N#C[C@H](CB(O)O)c1ccco1 | 18.9 |